Conformers (calculated, gas phase, atoms numbered as in the SMILES, hydrogens last, ±0.004 eV)

CSCOC(=O)CN(C)C

| conformer | shape | relative energy (eV) |
| --- | --- | --- |
| 1 | C1-S2-C3-O4 -82°; S2-C3-O4-C5 97°; C3-O4-C5-O6 0°; O4-C5-C7-N8 -179°; C5-C7-N8-C9 -65° | 0.000 |
| 2 | C1-S2-C3-O4 63°; S2-C3-O4-C5 82°; C3-O4-C5-O6 11°; O4-C5-C7-N8 62°; C5-C7-N8-C9 -175° | 0.012 |
| 3 | C1-S2-C3-O4 -83°; S2-C3-O4-C5 95°; C3-O4-C5-O6 1°; O4-C5-C7-N8 180°; C5-C7-N8-C9 71° | 0.021 |
| 4 | C1-S2-C3-O4 -83°; S2-C3-O4-C5 95°; C3-O4-C5-O6 1°; O4-C5-C7-N8 99°; C5-C7-N8-C9 -62° | 0.025 |
| 5 | C1-S2-C3-O4 -69°; S2-C3-O4-C5 -178°; C3-O4-C5-O6 1°; O4-C5-C7-N8 179°; C5-C7-N8-C9 66° | 0.033 |

C=Cc1cccc(C(=O)Cc2ccccc2)c1

| conformer | shape | relative energy (eV) |
| --- | --- | --- |
| 1 | C1-C2-C3-C4 161°; C6-C7-C8-O9 -5°; C7-C8-C10-C11 74°; C8-C10-C11-C12 48° | 0.000 |
| 2 | C1-C2-C3-C4 -2°; C6-C7-C8-O9 177°; C7-C8-C10-C11 75°; C8-C10-C11-C12 46° | 0.018 |
| 3 | C1-C2-C3-C4 8°; C6-C7-C8-O9 174°; C7-C8-C10-C11 77°; C8-C10-C11-C12 -131° | 0.018 |
| 4 | C1-C2-C3-C4 172°; C6-C7-C8-O9 176°; C7-C8-C10-C11 73°; C8-C10-C11-C12 46° | 0.019 |